Geometry and vibrations, computed (gas phase, Å, at the energy minimum)

C[C@@H]1C=C(S)C1, C5H8S:

14
C[C@@H]1C=C(S)C1
H -0.654 -0.621 3.426
S 0.010 -1.519 2.688
H -1.323 1.216 1.191
H -0.108 -2.077 -0.568
C -0.372 0.162 -0.730
H -1.220 -0.056 -1.383
H 0.914 0.814 -2.341
H 1.415 1.362 -0.735
C 0.553 1.173 -1.376
C 0.309 -1.142 -0.196
C -0.188 -0.702 1.162
H 0.041 2.121 -1.541
H 1.394 -1.153 -0.309
C -0.771 0.420 0.712

Harmonic vibrations (cm^-1): 109, 217, 226, 269, 354, 373, 433, 512, 769, 810, 882, 901, 919, 927, 1036, 1076, 1090, 1166, 1180, 1209, 1236, 1289, 1362, 1411, 1480, 1500, 1504, 1617, 2704, 3028, 3046, 3056, 3106, 3106, 3113, 3201
Zero-point energy: 3.113 eV
Entropy at 298.15 K (vibrations below 60 cm^-1 counted as 60): 338.5 J/(mol K)
Rotational constants (GHz): 8.963, 1.517, 1.414

CCC1=C[C@@H](C(C)=O)C1, C8H12O:

21
CCC1=C[C@@H](C(C)=O)C1
H 3.118 2.081 1.630
C 1.317 -0.244 -0.208
H 0.346 -2.243 -0.441
H 0.297 1.524 -1.451
H -4.078 -0.574 -0.019
O 1.464 0.236 2.131
H -2.457 0.485 -1.603
H 2.140 -0.593 -0.836
H -0.042 -1.422 1.097
C -3.020 -0.519 0.230
C 0.186 -1.279 0.043
H -2.757 -1.416 0.790
H 3.860 0.972 0.458
C 1.868 0.459 1.011
H -2.347 -1.266 -1.672
H -2.864 0.339 0.883
H 2.657 2.125 -0.095
C 0.257 0.569 -0.944
C -2.167 -0.398 -1.032
C 2.940 1.485 0.741
C -0.718 -0.321 -0.713

Harmonic vibrations (cm^-1): 40, 53, 89, 104, 174, 211, 223, 320, 352, 390, 484, 577, 584, 666, 739, 789, 840, 914, 934, 951, 971, 1004, 1029, 1046, 1065, 1090, 1139, 1178, 1195, 1215, 1221, 1269, 1327, 1351, 1360, 1395, 1415, 1472, 1473, 1485, 1486, 1506, 1513, 1685, 1771, 3028, 3042, 3043, 3049, 3061, 3077, 3112, 3121, 3124, 3129, 3163, 3190
Zero-point energy: 4.912 eV
Entropy at 298.15 K (vibrations below 60 cm^-1 counted as 60): 415.8 J/(mol K)
Rotational constants (GHz): 3.514, 0.886, 0.821

CCC1=C[C@@H](C(F)(F)F)C1, C7H9F3:

19
CCC1=C[C@@H](C(F)(F)F)C1
H -1.489 -2.879 -1.764
H -0.041 -2.574 -0.801
C -0.743 -0.060 0.058
H -0.382 -1.586 -2.219
C -0.413 0.349 1.293
F 2.449 0.094 0.879
C 1.958 1.305 1.165
F 2.714 2.199 0.511
H 0.977 0.558 -1.204
H -0.379 1.709 -1.235
C 0.508 1.443 0.801
C -1.619 -1.121 -0.499
F 2.154 1.508 2.477
H -2.410 -0.657 -1.094
C 0.140 0.963 -0.636
H -0.693 0.035 2.287
C -0.837 -2.100 -1.373
H -2.105 -1.650 0.322
H 0.211 2.465 1.033

Harmonic vibrations (cm^-1): 48, 63, 88, 177, 203, 217, 303, 343, 347, 433, 496, 534, 588, 646, 682, 780, 794, 859, 929, 956, 972, 1015, 1016, 1064, 1084, 1129, 1160, 1188, 1216, 1223, 1234, 1275, 1308, 1338, 1358, 1406, 1416, 1482, 1486, 1507, 1514, 1690, 3031, 3042, 3064, 3081, 3091, 3119, 3121, 3126, 3210
Zero-point energy: 4.057 eV
Entropy at 298.15 K (vibrations below 60 cm^-1 counted as 60): 412.1 J/(mol K)
Rotational constants (GHz): 2.854, 0.722, 0.702

CCC1=C[C@@H](CC#N)C1, C8H11N:

20
CCC1=C[C@@H](CC#N)C1
H 0.826 -0.241 -2.073
C 0.625 -0.318 -1.004
N 0.450 -1.853 2.318
H -2.275 -1.154 -0.999
H 0.394 -1.355 -0.754
C 1.703 0.338 -0.084
C 1.280 -1.287 1.745
H 0.579 2.096 1.059
H 2.520 0.808 -0.633
H -2.123 1.767 -0.064
H 2.896 0.023 1.695
C -2.595 -0.323 -0.371
H -1.931 1.217 -1.721
C -0.330 0.715 -0.434
H -2.466 -0.623 0.668
C 2.307 -0.566 0.991
H 2.975 -1.301 0.540
C 0.599 1.277 0.353
C -1.779 0.932 -0.677
H -3.654 -0.152 -0.554

Harmonic vibrations (cm^-1): 45, 64, 109, 152, 201, 233, 300, 371, 372, 396, 490, 602, 669, 771, 788, 842, 873, 914, 943, 972, 1006, 1026, 1062, 1067, 1095, 1133, 1191, 1220, 1230, 1259, 1287, 1302, 1340, 1356, 1379, 1417, 1476, 1480, 1485, 1507, 1513, 1688, 2296, 3028, 3042, 3049, 3053, 3067, 3078, 3101, 3103, 3120, 3127, 3191
Zero-point energy: 4.642 eV
Entropy at 298.15 K (vibrations below 60 cm^-1 counted as 60): 402.0 J/(mol K)
Rotational constants (GHz): 2.461, 1.211, 0.947

CCC1=C[C@@H](CO)C1, C7H12O:

20
CCC1=C[C@@H](CO)C1
C 2.339 0.449 1.012
H -1.489 -0.533 -2.217
H 1.402 -0.803 -1.751
H -0.449 -1.435 1.623
C -1.671 -0.504 -1.141
O 1.774 1.708 0.685
C -2.447 0.757 -0.765
H 1.385 1.626 -0.191
H 3.311 0.328 0.523
H -3.398 0.803 -1.293
H 2.505 0.464 2.088
H -0.291 0.342 1.591
C 1.439 -0.712 0.636
H -2.272 -1.383 -0.895
C 0.913 -0.718 -0.788
C -0.059 -0.583 1.064
H 1.907 -1.647 0.952
H -2.652 0.781 0.304
H -1.875 1.650 -1.015
C -0.373 -0.591 -0.421

Harmonic vibrations (cm^-1): 56, 82, 163, 187, 209, 282, 294, 348, 382, 484, 572, 673, 771, 788, 856, 887, 942, 969, 976, 1014, 1045, 1067, 1084, 1122, 1144, 1179, 1216, 1221, 1250, 1278, 1320, 1342, 1354, 1382, 1415, 1431, 1473, 1484, 1507, 1512, 1517, 1680, 3002, 3027, 3040, 3052, 3057, 3074, 3088, 3112, 3118, 3123, 3177, 3804
Zero-point energy: 4.813 eV
Entropy at 298.15 K (vibrations below 60 cm^-1 counted as 60): 386.2 J/(mol K)
Rotational constants (GHz): 3.734, 1.259, 1.127

CCC1=C[C@@H](Cc2ccccc2)C1, C13H16:

29
CCC1=C[C@@H](Cc2ccccc2)C1
C 0.875 -0.654 0.672
C -0.045 -1.230 -1.588
C -2.381 -2.003 -2.933
C -1.534 -2.964 -2.392
H 1.303 2.102 3.632
H 1.554 0.135 -1.198
C 0.000 0.519 1.071
H -2.711 0.098 -3.225
C -0.377 -2.578 -1.724
C -0.901 -0.275 -2.137
H 1.867 2.972 2.231
H 1.965 -1.560 -0.941
H -0.509 3.452 1.558
H 0.553 -1.611 1.089
H -1.029 0.765 0.847
C 1.039 2.363 2.603
H -3.280 -2.301 -3.454
C -0.255 3.163 2.578
C 1.175 -0.815 -0.814
C 0.960 1.117 1.796
H 0.281 -3.331 -1.308
H -0.654 0.775 -2.040
C 1.992 0.042 1.515
H 2.339 -0.520 2.382
C -2.061 -0.656 -2.804
H 2.855 0.363 0.928
H -0.169 4.070 3.174
H -1.773 -4.014 -2.491
H -1.082 2.575 2.973

Harmonic vibrations (cm^-1): 30, 40, 68, 87, 118, 169, 221, 243, 293, 342, 382, 411, 431, 452, 513, 592, 629, 659, 711, 751, 768, 824, 825, 844, 859, 900, 927, 940, 985, 986, 1001, 1004, 1019, 1020, 1049, 1051, 1076, 1092, 1118, 1140, 1171, 1180, 1188, 1198, 1218, 1233, 1241, 1270, 1289, 1328, 1336, 1358, 1372, 1394, 1418, 1477, 1483, 1487, 1489, 1505, 1513, 1532, 1632, 1654, 1677, 3020, 3025, 3039, 3041, 3042, 3049, 3076, 3093, 3115, 3123, 3166, 3170, 3184, 3193, 3193, 3206
Zero-point energy: 6.878 eV
Entropy at 298.15 K (vibrations below 60 cm^-1 counted as 60): 463.1 J/(mol K)
Rotational constants (GHz): 1.792, 0.377, 0.332